# Conformers (calculated, gas phase, atoms numbered as in the SMILES, hydrogens last, ±0.4 kJ/mol)

## C=C(C)/C=C/C=C/C=C\N

conformer: shape, relative energy (kJ/mol)
1: C1-C2-C4-C5 -179°; C4-C5-C6-C7 -179°; C6-C7-C8-C9 -178°; C8-C9-N10-H22 23°, 0.00
2: C1-C2-C4-C5 -180°; C4-C5-C6-C7 178°; C6-C7-C8-C9 -27°; C8-C9-N10-H22 -22°, 5.15
3: C1-C2-C4-C5 31°; C4-C5-C6-C7 -179°; C6-C7-C8-C9 -179°; C8-C9-N10-H22 156°, 13.05
4: C1-C2-C4-C5 180°; C4-C5-C6-C7 -25°; C6-C7-C8-C9 178°; C8-C9-N10-H22 -156°, 13.41

## C=C(C)/C=C/C=C\C=C/N

1: C1-C2-C4-C5 180°; C4-C5-C6-C7 -180°; C6-C7-C8-C9 175°; C8-C9-N10-H22 -24°, 0.00
2: C1-C2-C4-C5 -180°; C4-C5-C6-C7 -176°; C6-C7-C8-C9 47°; C8-C9-N10-H22 16°, 2.59
3: C1-C2-C4-C5 180°; C4-C5-C6-C7 172°; C6-C7-C8-C9 -50°; C8-C9-N10-H22 20°, 6.31
4: C1-C2-C4-C5 -31°; C4-C5-C6-C7 179°; C6-C7-C8-C9 177°; C8-C9-N10-H22 -23°, 13.17

## CC(C)[C@]1(Cl)CCC[C@@H]1Cc1cncnn1

1: C1-C2-C4-Cl5 63°; C8-C9-C10-C11 66°; C9-C10-C11-C12 71°, 0.00
2: C1-C2-C4-Cl5 62°; C8-C9-C10-C11 69°; C9-C10-C11-C12 -108°, 0.46
3: C1-C2-C4-Cl5 65°; C8-C9-C10-C11 -51°; C9-C10-C11-C12 86°, 3.10
4: C1-C2-C4-Cl5 67°; C8-C9-C10-C11 160°; C9-C10-C11-C12 -65°, 4.15
5: C1-C2-C4-Cl5 66°; C8-C9-C10-C11 -57°; C9-C10-C11-C12 -112°, 6.69